Calculated geometry (gas phase, Å, at the energy minimum):

20
C5H10O4S
H 1.3626 1.9660 0.7545
O 0.5974 -0.5140 0.8145
O -2.4901 -0.7118 -0.8838
C 0.1672 0.6276 0.1069
C -0.9398 1.2284 0.9697
O -0.8599 -2.0066 -1.7041
H 2.0256 -1.9175 1.0111
H 1.4784 -1.6958 -0.6582
H 2.5464 -0.4851 0.0976
C -1.3539 -0.8333 -1.2616
H -1.3947 2.0640 0.4414
H -1.7063 0.4878 1.1719
S -0.3020 1.9184 2.5170
H -0.7960 1.1526 -1.7313
C -0.3328 0.2693 -1.2979
H 0.1262 0.7550 3.0187
C 1.7286 -1.1819 0.2703
H 0.5183 -0.0154 -1.9106
O 1.2037 1.5400 -0.1001
H -1.5786 -2.6477 -1.6260

Structure: CO[C@](O)(CS)CC(=O)O

24
C10H8FN3O2
C 1.3158 2.1213 1.9306
C 0.3213 -0.4366 -0.6034
N -1.0872 -2.9611 -2.9548
H 0.5653 3.3009 3.5253
C 1.6832 -0.2028 -0.8072
H -0.7611 -3.5398 -3.7063
O 2.4478 2.5693 2.0418
H 2.9847 1.1079 0.2182
C 0.1902 2.5634 2.8233
H 2.3615 -0.6312 -1.5186
C -1.4401 0.3550 0.8860
N -2.3123 -0.4333 0.2987
H -1.8151 0.9646 1.6970
C 1.0376 1.1254 0.9047
H -2.0428 -2.9948 -2.6608
H -0.6146 2.9972 2.2296
N 2.0596 0.7223 0.1021
O 0.9915 -2.1303 -2.7249
H -0.2170 1.7109 3.3673
C -1.8933 -1.2041 -0.7089
F -2.8822 -1.9602 -1.2202
C -0.6267 -1.2882 -1.2357
C -0.0914 0.4027 0.4796
C -0.1747 -2.1587 -2.3632

Structure: CC(=O)c1[nH]cc2c(C(N)=O)c(F)ncc12

26
C11H12FNO
C -1.5033 0.2585 0.0199
H -2.2139 0.8200 -0.5865
C -0.6444 1.2903 0.7670
C 0.0977 2.1276 -0.2112
C -0.4350 -1.9914 -0.3287
H -1.0778 2.6257 2.1073
H -0.5203 0.6009 -2.5007
C 0.4440 -1.2789 -2.8601
H 1.3116 -3.2415 -2.9486
C 0.3588 0.6198 1.7106
H 0.5151 -3.8791 -0.6928
C 1.3306 1.5713 2.3635
C 0.7428 -2.5397 -2.3556
H -2.0726 -0.2643 0.7887
H 0.7805 -0.9964 -3.8474
H 1.9267 2.1082 1.6274
H 1.9855 1.0479 3.0562
C 0.2979 -2.8967 -1.0878
H -0.2182 0.0894 2.4695
H 0.9410 -0.1144 1.1505
N 0.6971 2.7854 -0.9501
C -0.2914 -0.3771 -2.0996
F 0.6355 2.5358 3.1049
C -0.7330 -0.7203 -0.8211
H -0.7872 -2.2767 0.6548
O -1.5675 2.0956 1.4698

Structure: N#C[C@](O)(CCF)Cc1ccccc1

14
C3H6F3NO
H 2.3798 -1.1261 0.9747
F -1.5808 1.6441 0.0852
H 1.3965 0.6066 -0.2127
H 0.9891 -1.9610 1.0668
C 0.7742 -0.0994 0.3422
C -0.4936 -0.3956 -0.4528
H -0.0352 1.2406 1.5273
N 1.5138 -1.3153 0.4890
F -2.3310 0.5181 -1.5904
C -1.2160 0.8331 -0.9276
H -0.2320 -0.9690 -1.3392
O 0.4745 0.4325 1.6282
F -0.4570 1.5696 -1.7485
H -1.1824 -0.9782 0.1578

Structure: N[C@H](O)CC(F)(F)F

20
C5H10N2O3
C -0.1932 2.4590 -0.8580
H -0.5096 2.3246 -1.8882
H -1.1402 -1.4783 -0.2963
O -1.9496 0.9727 -0.2122
H -1.5132 -0.2652 1.7647
H 0.9561 1.1128 0.9472
H 0.8934 2.4685 -0.8021
H -0.1959 -2.9474 -0.1284
O 0.5377 -1.5790 -2.2278
C -0.1680 -1.8646 0.0100
N 0.0831 -1.5370 1.3935
C -0.4275 -0.2452 1.8003
H 1.0751 -1.5993 1.5815
H 1.2688 -1.2629 -2.7735
O 1.9182 -0.8178 -0.6374
H -0.1090 -0.0708 2.8253
H -0.5712 3.4192 -0.5110
C 0.8792 -1.3431 -0.9503
N -0.0224 0.8860 0.9824
C -0.8118 1.3678 -0.0198

Structure: CC(=O)NCNCC(=O)O

25
C6H13BN2O3
C -1.1613 -1.8900 0.0352
H 0.0084 2.6934 2.0146
C 0.2826 -0.2645 -0.9275
N -0.8396 -1.5418 1.4073
C -0.2187 -0.2285 1.5491
H -0.7590 2.8066 0.4244
H 2.0534 -0.3546 -3.7870
H -1.9506 0.7765 0.7362
O 1.4306 -0.7005 -3.1439
H 1.8079 1.7679 -1.2048
H 0.2963 -0.2137 2.5106
H -0.6372 0.3251 -1.1185
H -1.4576 -2.9366 0.0119
H -0.1896 -2.2350 1.7541
O 0.9004 1.5764 0.5421
O 2.0057 1.2887 -2.0208
C 0.7815 0.1561 0.4556
B 1.3000 0.1294 -2.0720
C -0.2949 2.1248 1.1359
C -1.1948 0.9470 1.5008
H -1.7036 1.0900 2.4504
H -0.1816 -2.0745 -1.7687
H 1.7674 -0.2733 0.6375
N -0.0229 -1.6870 -0.8481
H -2.0229 -1.2821 -0.2743

Structure: OB(O)[C@H]1NCN[C@@H]2CCO[C@@H]21